**Isomers, calculated (gas phase, 298.15 K)**

**C3H5BBrNO3 (±0.19 kcal/mol)**

isomer	relative enthalpy (kcal/mol)
O=C(CB(O)O)/N=C\Br	0.0
O=C(CB(O)O)/N=C/Br	2.5

**C7H9N3O (±0.5 kcal/mol)**

isomer	relative enthalpy (kcal/mol)
CCc1nccc(C(N)=O)n1	0.0
CC(=O)Nc1ncc(C)cn1	3.2
CCc1ccnc(C(N)=O)n1	4.3
CC(=O)Nc1cnc(C)nc1	8.4
CC(=O)c1ccnc(CN)n1	20.8
CC(=O)c1cnc(CN)nc1	22.6
CC(=O)c1nccc(CN)n1	24.2
CN(C)c1nccc(C=O)n1	27.4

**C12H14O3 (±0.7 kcal/mol)**

isomer	relative enthalpy (kcal/mol)
Cc1ccc(CC(=O)C(=O)CCO)cc1	0.0
O=C(CCO)C(=O)CCc1ccccc1	1.3
CCCC(=O)C(=O)COc1ccccc1	12.3

**C9H12O3 (±0.5 kcal/mol)**

isomer	relative enthalpy (kcal/mol)
CC(=O)/C(=C\CC(=O)O)C1CC1	0.0
CC(=O)/C=C/[C@H]1C[C@H]1OC(C)=O	7.6
COC(=O)/C(=C\C(C)=O)C1CC1	13.5
O=C(O)C[C@H]1C[C@@H]1/C=C/[C@H]1CO1	28.9
O=C(O)C/C(=C\[C@H]1CO1)C1CC1	30.1
COC(=O)/C(=C\[C@H]1CO1)C1CC1	40.7

**C11H13F2P (±0.6 kcal/mol)**

isomer	relative enthalpy (kcal/mol)
CP(C)/C=C/c1cccc(C(F)F)c1	0.0
CP(C)c1cccc(/C=C/C(F)F)c1	0.4

**C6H6BrN (±0.18 kcal/mol)**

isomer	relative enthalpy (kcal/mol)
N#C[C@H]1C[C@H]1/C=C\Br	0.0
N#C[C@H]1C[C@@H]1/C=C/Br	1.7
N#C[C@H]1C[C@@H]1/C=C\Br	1.7
N#C[C@H]1C[C@H]1/C=C/Br	2.2

**C5H8FNO2 (±0.4 kcal/mol)**

isomer	relative enthalpy (kcal/mol)
NC(=O)[C@H](C=O)CCF	0.0
CC(=O)NCC(=O)CF	1.7
C=CCNC(=O)OCF	9.0
CC(=O)N[C@H]1O[C@H]1CF	24.9

**C13H20N2O (±0.3 kcal/mol)**

isomer	relative enthalpy (kcal/mol)
NC(=O)[C@H]1CC[C@]2(/C=N/C3CCCC3)C[C@H]12	0.0
NC(=O)[C@H]1CC[C@]2(/C=N\C3CCCC3)C[C@H]12	5.7